**Conformers (computed, isolated molecules, atoms numbered as in the SMILES, hydrogens last, machine-learned potential, ±0.004 eV)**

NN(C(=O)O)C(F)(F)F:

conformer: shape | energy above the lowest (eV)
1: H10-N1-N2-C3 28°; N1-N2-C3-O4 14°; N2-C3-O5-H12 180°; N1-N2-C6-F7 -39° | 0.000
2: H10-N1-N2-C3 -99°; N1-N2-C3-O4 163°; N2-C3-O5-H12 6°; N1-N2-C6-F7 39° | 0.006
3: H10-N1-N2-C3 -38°; N1-N2-C3-O4 161°; N2-C3-O5-H12 -178°; N1-N2-C6-F7 -81° | 0.057
4: H10-N1-N2-C3 -91°; N1-N2-C3-O4 -153°; N2-C3-O5-H12 3°; N1-N2-C6-F7 -41° | 0.348

NN(C(=O)O)[N+](=O)[O-]:

1: H9-N1-N2-C3 -93°; N1-N2-C3-O4 11°; N2-C3-O5-H11 6°; N1-N2-N6-O7 -8°; hydrogen bond O5-H···O8 1.66 Å | 0.000
2: H9-N1-N2-C3 -148°; N1-N2-C3-O4 -154°; N2-C3-O5-H11 -9°; N1-N2-N6-O7 -167° | 0.048
3: H9-N1-N2-C3 92°; N1-N2-C3-O4 -139°; N2-C3-O5-H11 179°; N1-N2-N6-O7 10° | 0.117
4: H9-N1-N2-C3 -23°; N1-N2-C3-O4 1°; N2-C3-O5-H11 179°; N1-N2-N6-O7 42° | 0.190

NN(CO)C(=O)O:

1: H8-N1-N2-C3 -40°; N1-N2-C3-O4 65°; N2-C3-O4-H12 77°; N1-N2-C5-O6 -160°; N2-C5-O7-H13 -7° | 0.000
2: H8-N1-N2-C3 139°; N1-N2-C3-O4 90°; N2-C3-O4-H12 74°; N1-N2-C5-O6 -164°; N2-C5-O7-H13 179° | 0.059
3: H8-N1-N2-C3 -141°; N1-N2-C3-O4 -85°; N2-C3-O4-H12 -77°; N1-N2-C5-O6 -12°; N2-C5-O7-H13 177° | 0.068
4: H8-N1-N2-C3 135°; N1-N2-C3-O4 -147°; N2-C3-O4-H12 64°; N1-N2-C5-O6 8°; N2-C5-O7-H13 -8°; hydrogen bond O7-H···O4 1.86 Å | 0.211